**Bond lengths and angles of c1nnc2c(n1)S[C@H]1CCN[C@H]1C2 (calculated, isolated molecules, atoms numbered as in the SMILES, hydrogens last)**

bond	length (Å)
C1:N2	1.325
N2:N3	1.337
N3:C4	1.325
C4:C5	1.411
C5:N6	1.324
C5-S7	1.743
S7-C8	1.825
C8-C9	1.527
C9-C10	1.537
C10-N11	1.478
N11-C12	1.462
C12-C13	1.515
N6:C1	1.337
C12-C8	1.530
C13-C4	1.495

angle	value (degrees)
N2-C1-N6	127.2
C1-N2-N3	117.3
N2-N3-C4	119.8
N3-C4-C5	120.3
N3-C4-C13	117.4
C5-C4-C13	122.4
C4-C5-N6	120.4
C4-C5-S7	124.7
N6-C5-S7	114.9
C5-N6-C1	115.0
C5-S7-C8	105.0
S7-C8-C9	108.2
S7-C8-C12	114.6
C9-C8-C12	100.6